One bond to hydrogen stretched or pressed, computed positions (pm) and forces (nN, ±0.014). Atoms in the order of the SMILES, hydrogens last

molecule	bond	relaxed length (pm)	length (pm)	force on H, away from its neighbour (nN)	energy above the relaxed shape (zJ)
CC(=O)c1cccc(CC2CCC2)c1	C5–H18	108.1	129.6	-6.761	89
CCC(=O)C(=O)CCl	C1–H11	108.7	95.5	10.492	61
CC(C)[C@@H]1C=C[C@@H](c2ccc(Cl)cc2)C=C1	C3–H22	109.0	141.7	-7.100	157

**CC(=O)c1cccc(CC2CCC2)c1**

30
positions, forces
C 259.7 97.3 378.0 0.043 0.003 0.007
C 229.0 96.8 230.3 -0.025 -0.026 0.061
O 317.9 106.4 148.2 0.025 0.012 -0.044
C 86.3 84.1 187.2 0.228 0.032 0.398
C -17.8 70.5 278.8 1.006 -0.107 5.862
C -148.8 59.6 233.4 -0.086 -0.025 0.434
C -175.7 62.3 97.2 0.082 -0.008 -0.026
C -72.5 76.0 3.8 0.031 0.013 -0.023
C -102.2 72.9 -143.5 -0.051 0.028 -0.011
C -110.5 -69.5 -195.8 -0.010 0.005 0.030
C -126.5 -92.5 -347.7 -0.001 0.038 -0.048
C -32.9 -214.5 -334.2 0.064 -0.043 -0.019
C 18.6 -154.3 -201.5 -0.006 -0.025 0.021
C 58.0 86.7 50.4 -0.165 -0.016 0.027
H 226.0 4.6 424.4 0.026 0.017 -0.013
H 208.2 179.5 427.5 0.016 -0.004 -0.002
H 366.8 108.0 391.2 0.035 -0.001 -0.020
H 6.1 68.4 406.2 -1.302 0.102 -6.634
H -229.9 49.4 304.2 0.044 0.010 -0.055
H -277.9 54.2 62.4 0.019 0.003 0.031
H -196.5 124.5 -163.4 0.029 -0.023 0.006
H -24.0 126.1 -198.0 0.013 0.004 -0.011
H -187.9 -124.4 -141.6 0.006 -0.002 -0.012
H -226.8 -108.3 -386.8 -0.015 -0.002 -0.002
H -78.5 -12.2 -403.9 -0.001 -0.011 0.019
H -89.3 -306.0 -316.7 -0.010 0.007 0.005
H 39.5 -232.2 -413.4 -0.027 0.009 0.025
H 105.5 -90.6 -218.5 0.007 0.007 -0.001
H 39.7 -221.5 -118.7 0.000 0.010 -0.014
H 140.5 98.1 -18.6 0.026 -0.004 0.010

**CCC(=O)C(=O)CCl**

15
positions, forces
C -250.5 6.8 12.0 0.633 3.579 -9.337
C -120.1 -35.9 -52.7 -0.007 0.077 -0.180
C 0.4 14.1 21.3 -0.025 -0.023 -0.029
O -3.4 81.5 121.8 -0.015 0.012 0.027
C 137.5 -24.5 -36.7 0.040 -0.002 -0.014
O 145.4 -91.9 -136.1 -0.002 0.014 0.028
C 255.3 29.4 41.4 -0.019 -0.021 -0.029
Cl 409.3 -18.9 -28.9 -0.003 0.006 0.004
H -257.7 115.3 16.9 0.010 0.014 -0.176
H -335.0 -30.8 -45.2 0.025 0.070 -0.134
H -256.9 -26.4 101.3 -0.677 -3.684 9.801
H -111.2 -144.6 -59.7 0.003 -0.017 0.004
H -111.8 -0.9 -155.8 0.030 -0.030 0.021
H 249.7 138.0 44.4 0.006 0.001 0.008
H 249.8 -6.4 143.9 0.003 0.004 0.008

**CC(C)[C@@H]1C=C[C@@H](c2ccc(Cl)cc2)C=C1**

33
positions, forces
C 91.0 126.0 314.9 0.008 -0.088 0.148
C 200.6 43.5 248.9 0.481 -0.310 -0.348
C 245.6 -69.9 340.3 3.905 -3.006 -2.558
C 157.7 -9.2 109.8 -0.050 0.027 -0.093
C 138.8 104.2 13.6 -0.043 -0.006 0.039
C 25.3 130.1 -51.1 0.036 0.056 -0.011
C -98.8 46.2 -39.4 0.000 0.019 0.021
C -145.6 0.6 -176.3 -0.022 0.005 -0.036
C -269.3 39.2 -227.0 -0.006 0.011 0.025
C -311.6 -2.2 -353.0 -0.004 -0.012 -0.013
C -228.3 -83.3 -428.5 0.012 0.005 0.018
Cl -279.4 -135.6 -585.6 0.000 -0.002 0.002
C -104.2 -123.4 -380.3 0.011 0.014 0.028
C -63.8 -81.0 -254.4 -0.044 -0.004 -0.036
C -77.8 -71.6 51.6 -0.064 0.028 -0.031
C 36.0 -96.6 116.3 0.061 -0.023 0.062
H 4.0 64.0 336.3 -0.050 -0.007 0.013
H 126.3 168.1 409.0 -0.005 0.020 0.017
H 58.7 208.1 250.8 0.049 -0.049 -0.016
H 286.8 108.6 231.1 -0.035 -0.011 0.021
H 161.8 -134.2 367.4 0.298 -0.324 -0.230
H 344.6 -150.1 278.2 -4.968 3.974 3.152
H 287.5 -30.1 432.7 0.367 -0.248 -0.194
H 241.6 -70.3 74.1 0.008 0.008 0.046
H 224.1 169.6 -1.0 0.005 0.006 -0.008
H 19.8 215.1 -118.3 -0.001 -0.026 0.005
H -179.0 108.5 2.1 0.007 -0.020 -0.006
H -334.0 102.6 -167.7 0.008 -0.005 -0.007
H -407.6 27.8 -392.2 -0.002 0.001 -0.001
H -40.8 -186.4 -440.8 -0.004 -0.009 -0.006
H 32.6 -111.6 -216.0 0.038 -0.011 0.011
H -161.4 -139.7 61.7 -0.005 -0.020 -0.003
H 42.2 -185.2 178.3 0.010 0.004 -0.012